## Computed tautomers (isolated molecules, 298.15 K, ±0.014 to 0.04 eV)

| tautomer A | tautomer B | ΔH (A to B) (eV) | ΔG (A to B) (eV) |
| --- | --- | --- | --- |
| CC(C)OC(O)=CC1CO1 | CC(C)OC(=O)CC1CO1 | -0.919 | -0.946 |
| C=C(O)OOCF | CC(=O)OOCF | -0.950 | -0.995 |
| CC#CC=C(O)SC | CC#CCC(=O)SC | -0.495 | -0.506 |
| N#CC=C(O)CO[N+](=O)[O-] | N#CCC(=O)CO[N+](=O)[O-] | -0.138 | -0.143 |
| N#CCC(O)=CO[N+](=O)[O-] | N#CCC(=O)CO[N+](=O)[O-] | -0.366 | -0.353 |
| N=C(O)n1c(CN)c[nH]c1=NCC1CCCC2SCCCCC12 | NCc1cnc(NCC2CCCC3SCCCCC23)n1C(N)=O | -1.071 | -1.031 |
| N=C(O)n1c(CN)cnc1NCC1CCCC2SCCCCC12 | NCc1cnc(NCC2CCCC3SCCCCC23)n1C(N)=O | -0.936 | -0.917 |
| NCc1c[nH]c(=NCC2CCCC3SCCCCC23)n1C(N)=O | NCc1cnc(NCC2CCCC3SCCCCC23)n1C(N)=O | -0.380 | -0.312 |
| C#CC(C)(C)C=CO | C#CC(C)(C)CC=O | -0.318 | -0.353 |